Reaction enthalpies from bond strengths (computed, gas phase, 298.15 K, bond dissociation enthalpies in kcal/mol, machine-learned potential, ±0.5 kcal/mol)

COCOCc1ccco1 + ClCl → COCOC(Cl)c1ccco1 + Cl
Broken: C-H in COCOCc1ccco1 84.1, Cl-Cl in ClCl 57.8
Formed: C-Cl in COCOC(Cl)c1ccco1 69.4, H-Cl in Cl 103.0
ΔH = 141.9 - 172.4 = -30.5 kcal/mol